# Heats of reaction (calculated, isolated molecules, 298.15 K, ±3 kJ/mol)

reaction: type; heat of reaction (kJ/mol); ΔG (kJ/mol)
O=P(O)(O)OCC=CCCl + hydrogen chloride, Cl -> CC=CCOP(=O)(O)O + chlorine, ClCl: reverse of the chlorination of a saturated carbon; 111.3; 110.8
CC(Br)C(Br)COP(=O)(O)O -> CC=CCOP(=O)(O)O + bromine, BrBr: reverse of the addition of bromine to the C=C bond; 119.3; 68.3
C=CCOP(=O)(O)O + ethane, CC -> CC=CCOP(=O)(O)O + methane, C: reverse of the exchange of groups with methane; -23.3; -19.5
CC=CC(Cl)OP(=O)(O)O + hydrogen chloride, Cl -> CC=CCOP(=O)(O)O + chlorine, ClCl: reverse of the chlorination of a saturated carbon; 122.0; 118.9
CCCCOP(=O)(O)O -> CC=CCOP(=O)(O)O + hydrogen, [H][H]: reverse of the hydrogenation of the C=C bond; 121.0; 83.5
CC(O)CCOP(=O)(O)O -> CC=CCOP(=O)(O)O + water, O: reverse of the addition of water to the C=C bond; 58.0; 4.4
CC=CCO + phosphoric acid, O=P(O)(O)O -> CC=CCOP(=O)(O)O + water, O: reverse of the hydrolysis of the phosphate; -11.8; -6.5
CC(Cl)CCOP(=O)(O)O -> CC=CCOP(=O)(O)O + hydrogen chloride, Cl: reverse of the addition of hydrogen chloride to the C=C bond; 67.5; 21.4
FC(S)Cl + hydrogen chloride, Cl -> FCS + chlorine, ClCl: reverse of the chlorination of a saturated carbon; 114.1; 112.2